**Computed effects of one substituent (isolated molecules, 298.15 K, ±2 kJ/mol)**

Bond dissociation enthalpy:

substituent	molecule	product	bond dissociation enthalpy (kJ/mol)
methylthio	C=Cc1cccc2ccc(SC)cc12	C=Cc1cc[c]c2ccc(SC)cc12 + [H]	474
acetoxy	C=Cc1cccc2ccc(OC(C)=O)cc12	C=Cc1cc[c]c2ccc(OC(C)=O)cc12 + [H]	474
carbamoyl	C=Cc1cccc2ccc(C(N)=O)cc12	C=Cc1cc[c]c2ccc(C(N)=O)cc12 + [H]	475
formyl	C=Cc1cccc2ccc(C=O)cc12	C=Cc1cc[c]c2ccc(C=O)cc12 + [H]	475
trifluoromethyl	C=Cc1cccc2ccc(C(F)(F)F)cc12	C=Cc1cc[c]c2ccc(C(F)(F)F)cc12 + [H]	475

Proton affinity:

substituent	molecule	product	proton affinity (kJ/mol)
H	COC(=O)C=O	COC(=[OH+])C=O	788
formyl	COC(=O)C(=O)C=O	COC(=[OH+])C(=O)C=O	796
4-chlorophenyl	COC(=O)C(=O)c1ccc(Cl)cc1	COC(=[OH+])C(=O)c1ccc(Cl)cc1	829
4-methylphenyl	COC(=O)C(=O)c1ccc(C)cc1	COC(=[OH+])C(=O)c1ccc(C)cc1	846
2-hydroxyethyl	COC(=O)C(=O)CCO	COC(=[OH+])C(=O)CCO	849